**Geometry of Sc1ncno1, C2H2N2OS (computed, isolated molecules, Å, at the energy minimum)**

Rotational constants (GHz): 9.914, 2.243, 1.829

8
Sc1ncno1
S -1.0880 -1.7621 -1.1099
C -0.4037 -0.4005 -0.2811
N 0.8334 -0.1765 0.0387
C 0.7248 1.0428 0.6619
N -0.4739 1.5408 0.7276
O -1.2551 0.5590 0.0846
H 0.0970 -2.3744 -1.1988
H 1.5655 1.5709 1.0770